Conformers (calculated, gas phase, atoms numbered as in the SMILES, hydrogens last, from a machine-learned potential, ±0.004 eV)

CC(C)(C)/C=C/C=C\C=C/C=O:

conformer	shape	energy above the lowest (eV)
1	C1-C2-C5-C6 -121°; C5-C6-C7-C8 180°; C7-C8-C9-C10 180°; C9-C10-C11-O12 180°	0.000
2	C1-C2-C5-C6 -120°; C5-C6-C7-C8 174°; C7-C8-C9-C10 -49°; C9-C10-C11-O12 170°	0.089
3	C1-C2-C5-C6 -122°; C5-C6-C7-C8 -42°; C7-C8-C9-C10 169°; C9-C10-C11-O12 180°	0.124
4	C1-C2-C5-C6 -2°; C5-C6-C7-C8 -41°; C7-C8-C9-C10 170°; C9-C10-C11-O12 -6°	0.150

COCC=C=Cc1cccs1:

conformer	shape	energy above the lowest (eV)
1	C1-O2-C3-C4 70°; O2-C3-C4-C5 -121°; C5-C6-C7-C8 -178°	0.000
2	C1-O2-C3-C4 -72°; O2-C3-C4-C5 121°; C5-C6-C7-C8 179°	0.021
3	C1-O2-C3-C4 -178°; O2-C3-C4-C5 -125°; C5-C6-C7-C8 -180°	0.045
4	C1-O2-C3-C4 77°; O2-C3-C4-C5 4°; C5-C6-C7-C8 175°	0.048